Calculated reaction enthalpies from bond strengths (gas phase, 298.15 K, bond dissociation enthalpies in kcal/mol, ±0.5 kcal/mol)

CC(C)(C)C1CN1 + ClCl → CCl + CC(C)(Cl)C1CN1: ΔH -23.5 kcal/mol
  broken: C-C in CC(C)(C)C1CN1 85.7, Cl-Cl in ClCl 57.8
  formed: C-Cl in CCl 83.6, C-Cl in CC(C)(Cl)C1CN1 83.4